# Computed geometry of CCOCCO[C@]1([N+](=O)[O-])CCCON[C@@H]1/C(Br)=C\c1cnco1, C14H20BrN3O6 (isolated molecules, Å, at the energy minimum)

Rotational constants (GHz): 0.231, 0.138, 0.134

44
CCOCCO[C@]1([N+](=O)[O-])CCCON[C@@H]1/C(Br)=C\c1cnco1
H 0.258 -4.119 -3.496
H -3.746 2.812 2.187
C -0.314 -1.973 0.117
H -2.466 -0.405 0.958
C -2.328 1.204 2.370
C 2.270 3.003 -0.224
H -0.304 -2.518 -1.945
H 2.014 2.415 -2.238
N 3.832 3.979 1.055
H 1.902 -4.628 -1.684
H 0.871 -5.942 -1.107
N 0.779 0.394 1.516
C -3.258 2.077 1.548
O 1.803 3.062 1.061
H -2.923 0.772 3.178
H -0.315 2.475 0.686
H -4.021 1.471 1.053
C 3.507 3.567 -0.228
H 4.179 3.695 -1.058
H -1.375 -0.722 2.302
C 1.504 2.402 -1.284
O -2.576 2.854 0.578
C -0.616 1.718 -0.038
C -1.702 0.042 1.596
H -1.317 -2.336 0.345
C 0.211 -5.063 -2.956
H 0.724 -5.814 -3.555
O 0.685 0.848 2.646
H -2.053 2.509 -1.246
C 0.290 1.835 -1.235
C 2.801 3.652 1.756
C 0.864 -4.967 -1.590
C -0.528 0.339 0.660
Br -0.395 1.167 -2.877
O 0.170 -4.114 -0.695
H -1.560 1.817 2.839
H 2.639 3.784 2.811
C 0.263 -2.752 -1.039
H 1.306 -2.458 -1.201
O 1.810 0.015 0.994
H 0.319 -2.089 0.999
N -2.021 1.962 -0.394
H -0.833 -5.355 -2.854
O -0.351 -0.614 -0.309